Computed tautomeric equilibria (gas phase, 298.15 K, ±0.7 kcal/mol)

| tautomer A | tautomer B | ΔH (A to B) (kcal/mol) | ΔG (A to B) (kcal/mol) |
| --- | --- | --- | --- |
| C=Cc1cccc(C(=O)NCNC(=C)O)c1 | C=Cc1cccc(C(=O)NCNC(C)=O)c1 | -26.1 | -27.4 |
| C=Cc1cccc(C(O)=NCN=C(C)O)c1 | C=Cc1cccc(C(=O)NCNC(C)=O)c1 | -25.2 | -26.5 |
| C=Cc1cccc(C(O)=NCNC(=C)O)c1 | C=Cc1cccc(C(=O)NCNC(C)=O)c1 | -38.3 | -39.5 |
| C=Cc1cccc(C(=O)NCN=C(C)O)c1 | C=Cc1cccc(C(=O)NCNC(C)=O)c1 | -11.5 | -12.7 |
| C=C(O)NC(C)CSC | CSCC(C)NC(C)=O | -25.4 | -26.5 |
| CSCC(C)N=C(C)O | CSCC(C)NC(C)=O | -12.8 | -13.1 |
| C=CCCC=NC(O)C=C | C=CCC=CNC(O)C=C | 2.1 | 2.2 |